Geometry of COC(=O)N1CC[C@@H](C2CC2)CC1=O, C10H15NO3 (computed, gas phase, Å, at the energy minimum)

29
C10H15NO3
H 2.3142 0.1803 0.0974
C -0.9282 0.7901 -0.8459
C -1.4773 -0.4577 -0.1892
H 0.7146 -0.2347 -1.7449
O -0.8877 -1.6496 3.1313
O -2.4835 -2.1470 1.6306
H 3.1128 2.4815 -2.6265
C -1.5641 -2.5067 4.0561
C 1.0768 1.9042 -3.3184
H 1.1929 1.3268 0.8222
H 0.6320 1.0641 -3.8326
H 1.0270 2.7769 -1.2918
C 1.1398 1.8375 -1.8204
H -1.6054 -3.5205 3.6678
C 0.6693 -0.6903 1.0780
C 0.5610 0.6455 -1.1085
H -1.4677 0.9620 -1.7782
H 2.8228 0.6855 -2.6818
O 1.3641 -1.3935 1.7701
H -2.5172 -0.3302 0.0951
N -0.7330 -0.8016 1.0344
H -2.5743 -2.1493 4.2367
H -0.9727 -2.4678 4.9630
H 0.9085 2.8627 -3.7840
H -1.1000 1.6561 -0.2004
C -1.4425 -1.6120 1.9262
C 2.3950 1.6762 -2.6268
H -1.4365 -1.2997 -0.8847
C 1.2594 0.4112 0.2253

Rotational constants (GHz): 1.939, 0.338, 0.299